Calculated enthalpies of isomers (gas phase, 298.15 K)

C7H15N3 (±0.8 kJ/mol):

isomer: ΔH relative to the lowest isomer listed (kJ/mol)
C1CN[C@H]2NCNC[C@@H]2C1: 0.0
C1CN[C@H]2NCNC[C@H]2C1: 25.6

C8H16BNO5 (±3 kJ/mol):

CCO[C@H]1C[C@@H](B(O)OC(=O)OC)CN1: 0.0
O=[N+]([O-])[C@H](CC1(CCO)CCC1)B(O)O: 289.9